**Calculated geometry (gas phase, Å, at the energy minimum)**

CP(C)[C@H]1C[C@@H]1/C=C/c1ccco1, C11H15OP

28
CP(C)[C@H]1C[C@@H]1/C=C/c1ccco1
C 0.859 3.162 1.151
P 1.585 1.836 2.192
C 3.364 2.248 1.997
C 1.468 0.457 1.021
C 1.606 -0.949 1.536
C 0.251 -0.449 1.112
C -0.346 -0.954 -0.130
C -1.664 -1.116 -0.314
C -2.268 -1.613 -1.526
C -3.567 -1.846 -1.868
C -3.553 -2.346 -3.207
C -2.251 -2.380 -3.578
O -1.451 -1.937 -2.570
H 1.343 3.219 0.174
H -0.203 2.967 1.007
H 0.963 4.123 1.654
H 3.584 3.172 2.532
H 3.639 2.372 0.949
H 3.970 1.454 2.432
H 1.835 0.634 0.015
H 2.089 -1.671 0.894
H 1.776 -1.084 2.594
H -0.443 -0.225 1.913
H 0.334 -1.205 -0.937
H -2.357 -0.872 0.482
H -4.422 -1.680 -1.237
H -4.394 -2.641 -3.808
H -1.747 -2.675 -4.479

Rotational constants (GHz): 2.022, 0.233, 0.227

CP(C)[C@H]1C[C@@H]1/C=C\c1ccco1, C11H15OP

28
CP(C)[C@H]1C[C@@H]1/C=C\c1ccco1
C 1.983 2.658 -2.370
P 0.532 1.686 -1.799
C 1.100 0.001 -2.259
C 0.883 1.620 -0.022
C 0.099 2.479 0.930
C -0.201 1.009 0.857
C 0.226 0.135 1.960
C -0.188 -1.116 2.225
C -1.130 -1.935 1.499
C -1.628 -3.172 1.791
C -2.508 -3.523 0.722
C -2.480 -2.480 -0.141
O -1.647 -1.504 0.310
H 2.014 2.654 -3.459
H 1.883 3.690 -2.039
H 2.920 2.250 -1.988
H 2.106 -0.203 -1.891
H 0.413 -0.732 -1.837
H 1.091 -0.105 -3.344
H 1.901 1.384 0.273
H -0.633 3.155 0.512
H 0.610 2.838 1.812
H -1.106 0.730 0.340
H 0.974 0.554 2.625
H 0.227 -1.613 3.092
H -1.391 -3.752 2.665
H -3.081 -4.426 0.611
H -2.968 -2.282 -1.077

Rotational constants (GHz): 1.336, 0.371, 0.316

C#CC[C@H](O)[C@H](O)C=O, C6H8O3

17
C#CC[C@H](O)[C@H](O)C=O
C -3.354 0.496 0.898
C -2.384 0.504 0.181
C -1.150 0.502 -0.600
C -0.011 -0.101 0.219
O 0.202 0.610 1.423
C 1.303 -0.029 -0.554
O 1.176 -0.678 -1.786
C 2.419 -0.649 0.253
O 3.055 -1.579 -0.188
H -4.231 0.491 1.495
H -0.887 1.526 -0.872
H -1.274 -0.071 -1.517
H -0.241 -1.153 0.422
H -0.646 0.687 1.871
H 1.546 1.032 -0.693
H 1.861 -1.361 -1.796
H 2.616 -0.226 1.245

Rotational constants (GHz): 3.967, 0.851, 0.749

C=CCOC/C=C/[S@](C)=O, C7H12O2S

22
C=CCOC/C=C/[S@](C)=O
C 3.249 2.630 -0.266
C 2.819 1.432 -0.656
C 1.560 1.216 -1.436
O 0.686 0.287 -0.816
C 0.113 0.794 0.366
C -0.784 -0.224 0.978
C -0.978 -1.441 0.482
S -2.026 -2.570 1.359
C -3.242 -2.748 0.046
O -2.680 -1.812 2.450
H 2.684 3.525 -0.492
H 4.174 2.751 0.278
H 3.389 0.541 -0.416
H 1.048 2.173 -1.594
H 1.787 0.785 -2.410
H 0.888 1.077 1.087
H -0.464 1.703 0.146
H -1.308 0.052 1.887
H -0.482 -1.814 -0.405
H -4.001 -3.438 0.405
H -2.757 -3.150 -0.842
H -3.674 -1.769 -0.152

Rotational constants (GHz): 3.587, 0.379, 0.360

C=C(C)CO/C=C/S, C6H10OS

18
C=C(C)CO/C=C/S
C 0.590 2.195 1.530
C 0.543 1.512 0.385
C 1.292 1.919 -0.846
C -0.314 0.292 0.267
O 0.500 -0.783 -0.188
C -0.135 -1.964 -0.389
C -1.428 -2.231 -0.185
S -2.186 -3.795 -0.463
H 0.045 1.865 2.403
H 1.172 3.101 1.617
H 1.986 1.134 -1.144
H 0.605 2.072 -1.681
H 1.849 2.838 -0.680
H -0.764 0.036 1.229
H -1.116 0.458 -0.462
H 0.557 -2.714 -0.749
H -2.123 -1.489 0.177
H -1.073 -4.445 -0.821

Rotational constants (GHz): 5.803, 0.579, 0.550